Bonds broken and formed (computed, gas phase, 298.15 K, bond dissociation enthalpies in kcal/mol, from a machine-learned potential, ±0.4 kcal/mol)

CC(Cc1ccccc1)OO + C → CO + CC(O)Cc1ccccc1: ΔH -49.0 kcal/mol
  broken: O-O in CC(Cc1ccccc1)OO 45.4, C-H in C 104.7
  formed: O-C in CO 91.8, O-H in CC(O)Cc1ccccc1 107.3

CC(F)OO + C → CO + CC(O)F: ΔH -48.7 kcal/mol
  broken: O-O in CC(F)OO 44.1, C-H in C 104.7
  formed: O-C in CO 91.8, O-H in CC(O)F 105.7

CC(OO)C(N)=O + [H][H] → CC(C=O)OO + N: ΔH 7.6 kcal/mol
  broken: C-N in CC(OO)C(N)=O 100.1, H-H in [H][H] 104.1
  formed: C-H in CC(C=O)OO 89.4, N-H in N 107.2